**Computed reaction enthalpies from bond strengths (gas phase, 298.15 K, bond dissociation enthalpies in kJ/mol, machine-learned potential, ±2 kJ/mol)**

C=CCSC(Br)Sc1ccon1 + CCl (chloromethane) -> CCSC(Br)Sc1ccon1 + C=CCl (vinyl chloride): ΔH 4.0 kJ/mol
  broken: C-C in C=CCSC(Br)Sc1ccon1 400.2, C-Cl in CCl (chloromethane) 349.7
  formed: C-C in CCSC(Br)Sc1ccon1 349.9, C-Cl in C=CCl (vinyl chloride) 396.0

C=CCSc1conn1 + C (methane) -> C=CCSC + c1conn1: ΔH 19.3 kJ/mol
  broken: S-C in C=CCSc1conn1 405.4, C-H in C (methane) 438.0
  formed: S-C in C=CCSC 313.0, C-H in c1conn1 511.1